Computed bond strengths of CSC=C=CCC1CC1 (gas phase, 298.15 K, machine-learned potential, ±0.02 eV):

bond: radicals formed | bond dissociation enthalpy (eV)
C-S: methyl radical, [CH3] + [S]C=C=CCC1CC1 | 2.961
C-S: C[S] + [CH]=C=CCC1CC1 | 2.810
C-C: [CH]=C=CSC + [CH2]C1CC1 | 3.168
C-C: [CH2]C=C=CSC + [CH]1CC1 | 3.715
C-H: [CH2]SC=C=CCC1CC1 + hydrogen atom, [H] | 4.078
C-H: CS[C]=C=CCC1CC1 + hydrogen atom, [H] | 3.859
C-H: CSC=C=[C]CC1CC1 + hydrogen atom, [H] | 3.662
C-H: CSC=C=C[CH]C1CC1 + hydrogen atom, [H] | 3.634
C-H: CSC=C=CC[C]1CC1 + hydrogen atom, [H] | 4.634
C-H: CSC=C=CCC1[CH]C1 + hydrogen atom, [H] | 4.716